# Acidities of OC1CCCC(S)N1 (calculated, isolated molecules, 298.15 K, machine-learned potential, ±0.5 kcal/mol)

ion formed: atom | deprotonation enthalpy (kcal/mol)
- OC1CCCC([S-])N1: S | 340.9